Distorted molecules: calculated positions (bohr), relaxed positions (bohr), forces (hartree/bohr, ±0.00018) and work on the way back, half of force times distance (hartree); atoms in the order of the SMILES, hydrogens last

COC(=O)[C@@H]1C[C@@H]1/C=C\C(C)(C)C

atom x y z x0 y0 z0 Fx Fy Fz work
C1 -4.541 -6.968 -3.260 -4.531 -6.720 -3.262 -0.0119 0.0597 0.0308 0.0073
O2 -3.716 -5.139 -1.016 -4.077 -5.353 -0.974 -0.0402 -0.0393 -0.0410 0.0106
C3 -4.444 -2.749 -1.270 -4.470 -2.850 -1.157 0.0153 0.0465 -0.0333 -0.0044
O4 -5.150 -1.500 -3.296 -5.161 -1.828 -3.075 0.0267 -0.0720 0.0990 0.0226
C5 -3.871 -1.533 1.521 -3.929 -1.579 1.272 0.0502 -0.1912 -0.0842 0.0134
C6 -4.699 0.719 1.419 -4.920 1.048 1.659 -0.0729 0.1991 0.1399 0.0576
C7 -1.688 0.805 1.310 -2.138 0.701 1.282 -0.2920 -0.0903 -0.1858 0.0730
C8 -1.208 1.630 -0.998 -0.928 1.575 -1.072 0.2198 0.0443 -0.0214 0.0303
C9 1.444 2.306 -1.195 1.501 2.205 -1.408 -0.0338 0.0157 -0.0685 0.0055
C10 3.659 2.281 0.476 3.672 2.163 0.466 0.0597 -0.0407 -0.0024 0.0028
C11 3.575 4.269 2.431 3.245 4.078 2.594 -0.0753 -0.0201 0.0913 0.0218
C12 4.086 -0.601 1.477 4.055 -0.489 1.566 -0.1064 0.2282 0.2127 0.0239
C13 6.468 3.094 -0.998 6.084 2.903 -0.946 -0.1704 -0.0442 -0.1319 0.0335
H14 -3.537 -6.035 -4.662 -3.260 -6.077 -4.741 0.0373 -0.0106 -0.0333 0.0067
H15 -4.362 -8.903 -2.709 -4.180 -8.686 -2.809 0.0114 -0.0022 0.0024 0.0007
H16 -6.405 -6.456 -3.955 -6.472 -6.452 -3.883 -0.0119 -0.0040 0.0192 0.0011
H17 -4.060 -3.066 3.023 -3.781 -2.827 2.876 0.0084 0.0314 -0.0185 0.0063
H18 -5.666 1.297 3.301 -5.597 1.533 3.519 0.0287 -0.0041 -0.0094 -0.0005
H19 -6.014 1.817 0.451 -5.959 1.827 0.084 -0.0054 0.0030 -0.0532 0.0096
H20 -0.910 0.947 2.713 -1.011 0.784 2.976 0.1543 0.0339 0.2640 0.0242
H21 -2.009 1.905 -2.664 -2.174 1.711 -2.687 -0.0578 0.0022 -0.0578 0.0052
H22 2.235 3.055 -3.049 1.999 2.837 -3.296 -0.0286 -0.0065 0.0131 0.0025
H23 4.964 4.182 4.186 4.865 4.089 3.873 -0.0155 0.0120 -0.0499 0.0080
H24 1.652 3.632 3.695 1.564 3.646 3.699 0.0425 0.0236 -0.0271 -0.0018
H25 2.904 6.055 1.530 3.018 5.974 1.823 0.0205 -0.0062 0.0165 0.0038
H26 4.578 -1.625 0.318 4.409 -1.849 0.061 0.0729 -0.1876 -0.2261 0.0439
H27 2.306 -1.181 2.511 2.416 -1.138 2.623 0.0302 0.0003 -0.0089 0.0012
H28 5.735 -0.393 2.605 5.678 -0.495 2.839 0.0083 -0.0034 0.0289 0.0033
H29 6.377 1.467 -2.571 6.466 1.582 -2.479 0.0238 0.0390 0.0348 0.0049
H30 5.941 4.928 -1.899 5.910 4.791 -1.752 0.0191 -0.0127 0.0115 0.0014
H31 7.501 2.969 0.472 7.701 2.894 0.331 0.0929 -0.0041 0.0886 0.0032

Sum of the work: 0.4217 hartree. Energy above the relaxed shape: 0.4136 hartree

CO[C@@H]1CCC[C@@H](C(=O)OO)C1

atom x y z x0 y0 z0 Fx Fy Fz work
C1 3.665 -4.849 0.996 3.665 -4.849 0.996 0.0000 0.0000 0.0004 0.0000
O2 2.949 -2.313 0.613 2.949 -2.313 0.613 -0.0001 0.0003 0.0000 0.0000
C3 0.898 -1.521 2.153 0.898 -1.521 2.153 -0.0002 -0.0006 -0.0001 0.0000
C4 -1.574 -2.832 1.454 -1.574 -2.832 1.454 -0.0001 0.0005 0.0000 0.0000
C5 -2.352 -2.212 -1.248 -2.352 -2.212 -1.248 0.0001 0.0003 -0.0005 0.0000
C6 -2.563 0.636 -1.632 -2.563 0.636 -1.632 0.0004 -0.0007 -0.0004 0.0000
C7 -0.073 1.942 -0.930 -0.073 1.942 -0.930 -0.0001 -0.0001 0.0005 0.0000
C8 -0.384 4.743 -1.218 -0.384 4.743 -1.218 -0.0021 -0.0072 0.0046 0.0000
O9 -1.661 6.120 0.082 -1.661 6.120 0.082 0.0000 -0.0063 0.0020 0.0000
O10 0.935 5.617 -3.210 0.935 5.617 -3.210 -0.0121 0.0230 0.0094 0.0000
O11 0.412 8.333 -3.333 0.548 8.295 -3.504 0.1051 -0.0247 -0.1342 0.0191
C12 0.681 1.317 1.789 0.681 1.317 1.789 0.0000 -0.0002 0.0000 0.0000
H13 5.447 -5.121 0.015 5.447 -5.121 0.015 0.0001 -0.0001 0.0000 0.0000
H14 3.931 -5.250 3.009 3.931 -5.250 3.009 0.0000 0.0000 -0.0004 0.0000
H15 2.277 -6.172 0.232 2.277 -6.172 0.232 0.0000 -0.0001 0.0001 0.0000
H16 1.357 -1.929 4.134 1.357 -1.929 4.134 0.0002 0.0001 0.0001 0.0000
H17 -1.410 -4.868 1.720 -1.410 -4.868 1.720 0.0000 -0.0002 0.0001 0.0000
H18 -3.028 -2.179 2.769 -3.028 -2.179 2.769 0.0000 -0.0001 0.0000 0.0000
H19 -4.150 -3.112 -1.695 -4.150 -3.112 -1.695 -0.0001 0.0000 0.0001 0.0000
H20 -0.948 -2.974 -2.555 -0.948 -2.974 -2.555 0.0000 0.0000 0.0000 0.0000
H21 -3.053 1.068 -3.588 -3.053 1.068 -3.588 -0.0001 0.0000 0.0001 0.0000
H22 -4.062 1.399 -0.435 -4.062 1.399 -0.435 -0.0002 0.0002 0.0002 0.0000
H23 1.414 1.317 -2.211 1.414 1.317 -2.211 -0.0001 -0.0003 -0.0001 0.0000
H24 -0.585 8.608 -2.070 -0.585 8.608 -2.070 -0.0909 0.0159 0.1180 0.0000
H25 -0.743 2.070 3.076 -0.743 2.070 3.076 0.0000 0.0000 -0.0002 0.0000
H26 2.486 2.196 2.251 2.486 2.196 2.251 0.0002 0.0002 0.0001 0.0000

Sum of the work: 0.0191 hartree. Energy above the relaxed shape: 0.0167 hartree

C=Cc1ccn[nH]1

atom x y z x0 y0 z0 Fx Fy Fz work
C1 -3.632 -1.396 2.118 -3.589 -1.422 2.229 0.0751 -0.0793 0.0832 0.0073
C2 -1.038 -1.545 1.967 -1.081 -1.500 1.948 -0.0462 0.0113 -0.0108 0.0014
C3 0.283 -0.120 0.082 0.372 -0.110 0.079 -0.0033 0.0291 -0.0338 0.0000
C4 2.829 0.031 -0.460 2.948 -0.062 -0.347 0.0423 -0.0901 0.1036 0.0126
C5 3.226 1.625 -2.369 3.276 1.604 -2.393 0.0389 0.0252 -0.0368 0.0011
N6 1.083 2.556 -3.084 1.086 2.533 -3.195 -0.0471 0.0453 -0.0519 0.0023
N7 -0.821 1.555 -1.758 -0.641 1.466 -1.668 0.1249 -0.0657 0.0568 0.0167
H8 -4.693 -0.261 1.081 -4.791 -0.268 1.044 -0.0461 0.0474 -0.0467 0.0030
H9 -4.506 -2.594 3.652 -4.513 -2.525 3.673 0.0044 0.0188 -0.0231 0.0004
H10 0.082 -2.730 3.195 0.033 -2.686 3.185 -0.0029 -0.0006 0.0000 0.0001
H11 4.382 -1.125 0.782 4.366 -1.090 0.682 -0.0426 0.0321 -0.0373 0.0028
H12 5.065 2.111 -3.311 5.000 2.165 -3.314 -0.0283 -0.0019 0.0112 0.0009
H13 -2.536 1.979 -1.820 -2.469 1.896 -1.920 -0.0692 0.0283 -0.0146 -0.0028

Sum of the work: 0.0456 hartree. Energy above the relaxed shape: 0.0465 hartree